Computed reaction enthalpies from bond strengths (isolated molecules, 298.15 K, bond dissociation enthalpies in kJ/mol, machine-learned potential, ±2 kJ/mol)

CC(=O)COC(=O)C(O)C(C)(C)C + ClCl (chlorine) -> CC(=O)COC(=O)C(O)C(C)(C)Cl + CCl (chloromethane): ΔH -93.9 kJ/mol
  broken: C-C in CC(=O)COC(=O)C(O)C(C)(C)C 362.6, Cl-Cl in ClCl (chlorine) 242.0
  formed: C-Cl in CC(=O)COC(=O)C(O)C(C)(C)Cl 348.8, C-Cl in CCl (chloromethane) 349.7

C=CCC1CCO1 + O (water) -> OCC1CCO1 + C=C (ethylene): ΔH 53.3 kJ/mol
  broken: C-C in C=CCC1CCO1 421.3, O-H in O (water) 496.4
  formed: C-O in OCC1CCO1 402.3, C-H in C=C (ethylene) 462.1